Electron affinities of radicals (calculated, gas phase, 298.15 K, ±0.6 kcal/mol)

radical	anion	electron affinity (kcal/mol)
[O]C(=O)C(COc1ccccc1)C(F)F	O=C([O-])C(COc1ccccc1)C(F)F	96.7
O=C(O)[C](COc1ccccc1)C(F)F	O=C(O)[C-](COc1ccccc1)C(F)F	68.9
[O]C(=O)C(C[N+](=O)[O-])c1ccco1	O=C([O-])C(C[N+](=O)[O-])c1ccco1	95.7
O=C(O)[C](C[N+](=O)[O-])c1ccco1	O=C(O)[C-](C[N+](=O)[O-])c1ccco1	56.3
[O]C(=O)C(C[SiH3])c1ccncc1	O=C([O-])C(C[SiH3])c1ccncc1	90.7
O=C(O)[C](C[SiH3])c1ccncc1	O=C(O)[C-](C[SiH3])c1ccncc1	58.2
[O]C(=O)C(Cc1ccc(Cl)cc1)C1CO1	O=C([O-])C(Cc1ccc(Cl)cc1)C1CO1	90.8
O=C(O)[C](Cc1ccc(Cl)cc1)C1CO1	O=C(O)[C-](Cc1ccc(Cl)cc1)C1CO1	50.7
[O]C(=O)C(Cc1ccc([N+](=O)[O-])cc1)C(F)F	O=C([O-])C(Cc1ccc([N+](=O)[O-])cc1)C(F)F	101.2
O=C(O)[C](Cc1ccc([N+](=O)[O-])cc1)C(F)F	O=C(O)[C-](Cc1ccc([N+](=O)[O-])cc1)C(F)F	70.4
[O]C(=O)C(Cc1ccc([N+](=O)[O-])cc1)C1CC1	O=C([O-])C(Cc1ccc([N+](=O)[O-])cc1)C1CC1	90.8
O=C(O)[C](Cc1ccc([N+](=O)[O-])cc1)C1CC1	O=C(O)[C-](Cc1ccc([N+](=O)[O-])cc1)C1CC1	48.9
[O]C(=O)C(Cc1cccs1)C(F)(F)F	O=C([O-])C(Cc1cccs1)C(F)(F)F	94.1
O=C(O)[C](Cc1cccs1)C(F)(F)F	O=C(O)[C-](Cc1cccs1)C(F)(F)F	64.4
[O]C(=O)C(Cc1ccncc1)c1ccccc1	O=C([O-])C(Cc1ccncc1)c1ccccc1	89.6
O=C(O)[C](Cc1ccncc1)c1ccccc1	O=C(O)[C-](Cc1ccncc1)c1ccccc1	54.9
[O]C(=O)C(Cl)CB(O)O	O=C([O-])C(Cl)CB(O)O	102.9
O=C(O)[C](Cl)CB(O)O	O=C(O)[C-](Cl)CB(O)O	53.6
[O]B(O)CC(Cl)C(=O)O	O=C(O)C(Cl)CB([O-])O	80.3
[O]C(=O)C(Cl)CC(F)(F)F	O=C([O-])C(Cl)CC(F)(F)F	96.8
O=C(O)[C](Cl)CC(F)(F)F	O=C(O)[C-](Cl)CC(F)(F)F	54.9
[O]C(=O)C(S)Cc1cccs1	O=C([O-])C(S)Cc1cccs1	89.3
O=C(O)[C](S)Cc1cccs1	O=C(O)[C-](S)Cc1cccs1	47.2
O=C(O)C([S])Cc1cccs1	O=C(O)C([S-])Cc1cccs1	72.9
O=C(O)[CH]C(C(=O)O)c1ccc(Cl)cc1	O=C(O)[CH-]C(C(=O)O)c1ccc(Cl)cc1	68.3
O=C(O)C[C](C(=O)O)c1ccc(Cl)cc1	O=C(O)C[C-](C(=O)O)c1ccc(Cl)cc1	62.9
[O]C(=O)C(CC(=O)O)c1ccc(Cl)cc1	O=C(O)CC(C(=O)[O-])c1ccc(Cl)cc1	105.5